Conformers, computed (isolated molecules, atoms numbered as in the SMILES, hydrogens last, ±0.1 kcal/mol)

**CS[C@@](C)(N)c1nc(S(N)(=O)=O)nnc1N(C)c1cnccn1**

conformer,shape,relative energy (kcal/mol)
1,C1-S2-C3-C4 51°; S2-C3-N5-H30 -71°; S2-C3-C6-N7 96°; N7-C8-S9-N10 178°; C8-S9-N10-H32 -68°,0.00
2,C1-S2-C3-C4 -167°; S2-C3-N5-H30 -53°; S2-C3-C6-N7 -95°; N7-C8-S9-N10 179°; C8-S9-N10-H32 -64°,0.43
3,C1-S2-C3-C4 52°; S2-C3-N5-H30 -71°; S2-C3-C6-N7 99°; N7-C8-S9-N10 151°; C8-S9-N10-H32 96°,2.39
4,C1-S2-C3-C4 68°; S2-C3-N5-H30 -66°; S2-C3-C6-N7 98°; N7-C8-S9-N10 150°; C8-S9-N10-H32 -123°,3.72
5,C1-S2-C3-C4 -60°; S2-C3-N5-H30 -80°; S2-C3-C6-N7 102°; N7-C8-S9-N10 56°; C8-S9-N10-H32 121°,6.10

**CS[C@@](C)(NC(=O)c1nnsn1)C(F)F**

conformer,shape,relative energy (kcal/mol)
1,C1-S2-C3-C4 173°; S2-C3-N5-C6 179°; C3-N5-C6-O7 -5°; N5-C6-C8-N9 -1°; S2-C3-C13-F14 47°,0.00
2,C1-S2-C3-C4 -165°; S2-C3-N5-C6 88°; C3-N5-C6-O7 0°; N5-C6-C8-N9 1°; S2-C3-C13-F14 -177°,0.12
3,C1-S2-C3-C4 42°; S2-C3-N5-C6 67°; C3-N5-C6-O7 5°; N5-C6-C8-N9 5°; S2-C3-C13-F14 69°,0.88
4,C1-S2-C3-C4 -48°; S2-C3-N5-C6 179°; C3-N5-C6-O7 3°; N5-C6-C8-N9 0°; S2-C3-C13-F14 67°,0.98
5,C1-S2-C3-C4 -47°; S2-C3-N5-C6 179°; C3-N5-C6-O7 4°; N5-C6-C8-N9 -180°; S2-C3-C13-F14 66°,1.89

**CS[C@@](C)(Oc1cscn1)[Si](C)(C)CS(N)(=O)=O**

conformer,shape,relative energy (kcal/mol)
1,C1-S2-C3-C4 -49°; S2-C3-O5-C6 65°; C3-O5-C6-C7 -157°; S2-C3-Si11-C12 90°; C3-Si11-C14-S15 -148°,0.00
2,C1-S2-C3-C4 -48°; S2-C3-O5-C6 52°; C3-O5-C6-C7 -144°; S2-C3-Si11-C12 98°; C3-Si11-C14-S15 -47°,1.49
3,C1-S2-C3-C4 -13°; S2-C3-O5-C6 -45°; C3-O5-C6-C7 144°; S2-C3-Si11-C12 -60°; C3-Si11-C14-S15 56°,3.46
4,C1-S2-C3-C4 -22°; S2-C3-O5-C6 -47°; C3-O5-C6-C7 145°; S2-C3-Si11-C12 -50°; C3-Si11-C14-S15 -162°,3.55
5,C1-S2-C3-C4 -16°; S2-C3-O5-C6 -44°; C3-O5-C6-C7 139°; S2-C3-Si11-C12 -41°; C3-Si11-C14-S15 -60°,4.25

**CS[C@@](C)(n1nnc2nc(/C=N/O)ncc21)C(C)(C)C**

conformer,shape,relative energy (kcal/mol)
1,C1-S2-C3-C4 -54°; S2-C3-N5-N6 -145°; N9-C10-C11-N12 179°; C11-N12-O13-H28 180°; S2-C3-C17-C18 -169°,0.00
2,C1-S2-C3-C4 -54°; S2-C3-N5-N6 -145°; N9-C10-C11-N12 -1°; C11-N12-O13-H28 179°; S2-C3-C17-C18 -50°,0.69
3,C1-S2-C3-C4 -58°; S2-C3-N5-N6 38°; N9-C10-C11-N12 -180°; C11-N12-O13-H28 180°; S2-C3-C17-C18 -167°,3.78
4,C1-S2-C3-C4 -58°; S2-C3-N5-N6 38°; N9-C10-C11-N12 -3°; C11-N12-O13-H28 180°; S2-C3-C17-C18 73°,4.51

**CS[C@@H](C)[C@@H]1C[C@H](CCO)N[C@@H](F)N1**

conformer,shape,relative energy (kcal/mol)
1,C1-S2-C3-C4 54°; S2-C3-C5-C6 62°; C6-C7-C8-C9 166°; C7-C8-C9-O10 -66°; C8-C9-O10-H30 -68°; C3 on C5 equatorial; C8 on C7 equatorial; F13 on C12 axial,0.00
2,C1-S2-C3-C4 -33°; S2-C3-C5-C6 70°; C6-C7-C8-C9 62°; C7-C8-C9-O10 177°; C8-C9-O10-H30 -61°; C3 on C5 equatorial; C8 on C7 equatorial; F13 on C12 axial,0.35
3,C1-S2-C3-C4 54°; S2-C3-C5-C6 63°; C6-C7-C8-C9 68°; C7-C8-C9-O10 -71°; C8-C9-O10-H30 -64°; C3 on C5 equatorial; C8 on C7 equatorial; F13 on C12 axial,0.57
4,C1-S2-C3-C4 -78°; S2-C3-C5-C6 167°; C6-C7-C8-C9 59°; C7-C8-C9-O10 55°; C8-C9-O10-H30 61°; C3 on C5 equatorial; C8 on C7 equatorial; F13 on C12 axial,0.86
5,C1-S2-C3-C4 163°; S2-C3-C5-C6 -68°; C6-C7-C8-C9 64°; C7-C8-C9-O10 -77°; C8-C9-O10-H30 180°; C3 on C5 equatorial; C8 on C7 equatorial; F13 on C12 axial,1.04

**CS[C@@H](C)[C@H]1C[C@@H](CCO)N[C@@H](F)N1**

conformer,shape,relative energy (kcal/mol)
1,C1-S2-C3-C4 154°; S2-C3-C5-C6 -57°; C6-C7-C8-C9 -173°; C7-C8-C9-O10 -68°; C8-C9-O10-H30 48°; C3 on C5 equatorial; C8 on C7 equatorial; F13 on C12 equatorial; hydrogen bond O10-H···N11 2.03 Å,0.00
2,C1-S2-C3-C4 167°; S2-C3-C5-C6 176°; C6-C7-C8-C9 169°; C7-C8-C9-O10 45°; C8-C9-O10-H30 -74°; C3 on C5 equatorial; C8 on C7 equatorial; F13 on C12 equatorial,0.04
3,C1-S2-C3-C4 178°; S2-C3-C5-C6 -179°; C6-C7-C8-C9 58°; C7-C8-C9-O10 68°; C8-C9-O10-H30 -46°; hydrogen bond O10-H···N11 2.05 Å,0.35
4,C1-S2-C3-C4 54°; S2-C3-C5-C6 169°; C6-C7-C8-C9 -169°; C7-C8-C9-O10 -65°; C8-C9-O10-H30 56°; hydrogen bond O10-H···N11 2.13 Å,0.96
5,C1-S2-C3-C4 178°; S2-C3-C5-C6 -179°; C6-C7-C8-C9 -68°; C7-C8-C9-O10 -175°; C8-C9-O10-H30 -178°,2.20